Calculated reaction thermochemistry (gas phase, 298.15 K, ±0.6 kcal/mol):

reaction: type, heat of reaction (kcal/mol), ΔG (kcal/mol), log10 K
NC(CO)C(=O)NCF ⇌ NC(C=O)C(=O)NCF + [H][H] (hydrogen): loss of hydrogen from the alcohol, 19.0, 10.0, -7.3
NC(CO)C(=O)NCF + ClCl (chlorine) ⇌ NC(Cl)(CO)C(=O)NCF + Cl (hydrogen chloride): chlorination of a saturated carbon, -27.9, -27.0, 19.8
NC(Cl)C(=O)NCO + ClCl (chlorine) ⇌ NC(Cl)C(=O)NC(O)Cl + Cl (hydrogen chloride): chlorination of a saturated carbon, -28.1, -27.5, 20.2
NC(Cl)C(=O)NCO + O (water) ⇌ NC(O)C(=O)NCO + Cl (hydrogen chloride): exchange of chlorine for hydroxyl, -1.2, -0.1, 0.1
NC(Cl)C(=O)NCS + ClCl (chlorine) ⇌ NC(Cl)C(=O)NC(S)Cl + Cl (hydrogen chloride): chlorination of a saturated carbon, -25.8, -25.2, 18.5
NC(Cl)C(=O)NCS + O (water) ⇌ NC(Cl)C(=O)O + NCS: hydrolysis of the C(=O)-N bond, 6.8, 5.5, -4.1
NC(F)C(=O)NCC=O + C (methane) ⇌ CC=O (acetaldehyde) + CNC(=O)C(N)F: exchange of groups with methane, 3.3, 0.4, -0.3
NC(F)C(=O)NCC=O + ClCl (chlorine) ⇌ NC(F)C(=O)NC(Cl)C=O + Cl (hydrogen chloride): chlorination of a saturated carbon, -28.0, -27.5, 20.2
NC(F)C(=O)NCCO + ClCl (chlorine) ⇌ NC(F)C(=O)NCC(O)Cl + Cl (hydrogen chloride): chlorination of a saturated carbon, -34.8, -33.9, 24.8
NC(F)C(=O)NCCO + ClCl (chlorine) ⇌ NC(F)(Cl)C(=O)NCCO + Cl (hydrogen chloride): chlorination of a saturated carbon, -28.9, -28.8, 21.1
NC(F)C(=O)NCCl + C (methane) ⇌ CC(N)F + O=CNCCl: exchange of groups with methane, 4.2, 2.2, -1.6
NC(F)C(=O)NCCl + O (water) ⇌ NC(F)C(=O)NCO + Cl (hydrogen chloride): exchange of chlorine for hydroxyl, 0.7, 1.6, -1.2